Calculated acidities of Fc1coc(S)n1 (gas phase, 298.15 K, from a machine-learned potential, ±1.8 kJ/mol):

{"ion_formed": "Fc1coc([S-])n1", "atom": "S", "deprotonation_enthalpy_kj_per_mol": 1360.2}